Enthalpies of homolysis (computed, isolated molecules, 298.15 K, from a machine-learned potential, ±2 kJ/mol)

CSCC(O)CC(F)(F)F

bond: radicals formed | enthalpy of homolysis (kJ/mol)
- C-S: [CH3] + OC(C[S])CC(F)(F)F | 311
- C-S: C[S] + [CH2]C(O)CC(F)(F)F | 316
- C-C: [CH2]SC + O[CH]CC(F)(F)F | 335
- C-C: CSC[CH]O + [CH2]C(F)(F)F | 365
- C-H: CSC[C](O)CC(F)(F)F + [H] | 387
- C-H: [CH2]SCC(O)CC(F)(F)F + [H] | 394
- C-O: CSC[CH]CC(F)(F)F + [OH] | 398
- C-H: CS[CH]C(O)CC(F)(F)F + [H] | 399
- C-C: [CH2]C(O)CSC + F[C](F)F | 422
- C-H: CSCC(O)[CH]C(F)(F)F + [H] | 428
- O-H: CSCC([O])CC(F)(F)F + [H] | 454
- C-F: CSCC(O)C[C](F)F + [F] | 532

CSCC(O)CC(N)=O

- C-S: [CH3] + NC(=O)CC(O)C[S] | 308
- C-S: C[S] + [CH2]C(O)CC(N)=O | 312
- C-C: [CH2]SC + NC(=O)C[CH]O | 331
- C-C: CSC[CH]O + [CH2]C(N)=O | 352
- C-C: [CH2]C(O)CSC + N[C]=O | 377
- C-H: CSC[C](O)CC(N)=O + [H] | 387
- C-H: [CH2]SCC(O)CC(N)=O + [H] | 395
- C-H: CS[CH]C(O)CC(N)=O + [H] | 396
- C-O: CSC[CH]CC(N)=O + [OH] | 407
- C-H: CSCC(O)[CH]C(N)=O + [H] | 408
- C-N: CSCC(O)C[C]=O + [NH2] | 421
- O-H: CSCC([O])CC(N)=O + [H] | 454
- N-H: CSCC(O)CC([NH])=O + [H] | 476

CSCC(O)CC1CC1

- C-S: [CH3] + OC(C[S])CC1CC1 | 309
- C-S: C[S] + [CH2]C(O)CC1CC1 | 316
- C-C: [CH2]SC + O[CH]CC1CC1 | 337
- C-C: CSC[CH]O + [CH2]C1CC1 | 346
- C-H: CSC[C](O)CC1CC1 + [H] | 389
- C-H: [CH2]SCC(O)CC1CC1 + [H] | 395
- C-H: CS[CH]C(O)CC1CC1 + [H] | 398
- C-O: CSC[CH]CC1CC1 + [OH] | 403
- C-H: CSCC(O)[CH]C1CC1 + [H] | 410
- C-C: [CH2]C(O)CSC + [CH]1CC1 | 417
- C-H: CSCC(O)C[C]1CC1 + [H] | 447
- O-H: CSCC([O])CC1CC1 + [H] | 450
- C-H: CSCC(O)CC1[CH]C1 + [H] | 455

CSCC(O)CCO

- C-S: [CH3] + OCCC(O)C[S] | 307
- C-S: C[S] + [CH2]C(O)CCO | 313
- C-C: [CH2]SC + O[CH]CCO | 329
- C-C: CSC[CH]O + [CH2]CO | 361
- C-C: [CH2]C(O)CSC + [CH2]O | 369
- C-H: CSCC(O)C[CH]O + [H] | 385
- C-H: CSC[C](O)CCO + [H] | 387
- C-H: [CH2]SCC(O)CCO + [H] | 394
- C-H: CS[CH]C(O)CCO + [H] | 394
- C-O: [CH2]CC(O)CSC + [OH] | 396
- C-O: CSC[CH]CCO + [OH] | 403
- C-H: CSCC(O)[CH]CO + [H] | 417
- O-H: CSCC(O)CC[O] + [H] | 438
- O-H: CSCC([O])CCO + [H] | 456

CSCC(O)CF

- C-S: [CH3] + OC(CF)C[S] | 309
- C-S: C[S] + [CH2]C(O)CF | 310
- C-C: [CH2]SC + O[CH]CF | 333
- C-C: CSC[CH]O + [CH2]F | 363
- C-H: CSC[C](O)CF + [H] | 392
- C-H: CS[CH]C(O)CF + [H] | 393
- C-H: [CH2]SCC(O)CF + [H] | 394
- C-O: CSC[CH]CF + [OH] | 402
- C-H: CSCC(O)[CH]F + [H] | 421
- O-H: CSCC([O])CF + [H] | 453
- C-F: [CH2]C(O)CSC + [F] | 472

CSCC(O)CN(C)C

- C-S: [CH3] + CN(C)CC(O)C[S] | 306
- C-S: C[S] + [CH2]C(O)CN(C)C | 309
- C-C: CSC[CH]O + [CH2]N(C)C | 325
- C-C: [CH2]SC + CN(C)C[CH]O | 326
- C-N: C[N]CC(O)CSC + [CH3] | 328
- C-N: [CH2]C(O)CSC + C[N]C | 338
- C-H: CSC[C](O)CN(C)C + [H] | 378
- C-H: CSCC(O)[CH]N(C)C + [H] | 389
- C-H: [CH2]SCC(O)CN(C)C + [H] | 391
- C-H: CS[CH]C(O)CN(C)C + [H] | 392
- C-H: [CH2]N(C)CC(O)CSC + [H] | 397
- C-O: CSC[CH]CN(C)C + [OH] | 402
- O-H: CSCC([O])CN(C)C + [H] | 438

CSCC(O)CNC(C)=O

- C-S: [CH3] + CC(=O)NCC(O)C[S] | 306
- C-S: C[S] + [CH2]C(O)CNC(C)=O | 314
- C-C: [CH2]SC + CC(=O)NC[CH]O | 326
- C-C: CSC[CH]O + [CH2]NC(C)=O | 338
- C-C: CSCC(O)CN[C]=O + [CH3] | 369
- C-H: CSC[C](O)CNC(C)=O + [H] | 381
- C-H: CSCC(O)[CH]NC(C)=O + [H] | 391
- C-H: CS[CH]C(O)CNC(C)=O + [H] | 394
- C-H: [CH2]SCC(O)CNC(C)=O + [H] | 398
- C-N: CSCC(O)C[NH] + C[C]=O | 407
- C-O: CSC[CH]CNC(C)=O + [OH] | 408
- C-N: [CH2]C(O)CSC + CC([NH])=O | 410
- C-H: [CH2]C(=O)NCC(O)CSC + [H] | 410
- O-H: CSCC([O])CNC(C)=O + [H] | 448
- N-H: CSCC(O)C[N]C(C)=O + [H] | 453

CSCC(O)COC(C)=O

- C-S: [CH3] + CC(=O)OCC(O)C[S] | 306
- C-S: C[S] + [CH2]C(O)COC(C)=O | 310
- C-C: [CH2]SC + CC(=O)OC[CH]O | 316
- C-C: CSC[CH]O + [CH2]OC(C)=O | 353
- C-O: [CH2]C(O)CSC + CC([O])=O | 372
- C-H: CSC[C](O)COC(C)=O + [H] | 375
- C-H: CS[CH]C(O)COC(C)=O + [H] | 392
- C-H: [CH2]SCC(O)COC(C)=O + [H] | 394
- C-C: CSCC(O)CO[C]=O + [CH3] | 396
- C-O: CSC[CH]COC(C)=O + [OH] | 397
- C-H: [CH2]C(=O)OCC(O)CSC + [H] | 412
- C-O: CSCC(O)C[O] + C[C]=O | 415
- C-H: CSCC(O)[CH]OC(C)=O + [H] | 415
- O-H: CSCC([O])COC(C)=O + [H] | 449